Calculated conformers (isolated molecules, atoms numbered as in the SMILES, hydrogens last, ±0.4 kJ/mol):

**C/C=C/C=C/O**

{"conformer": "1", "shape": "C2-C3-C4-C5 180°; C4-C5-O6-H14 0°", "relative_energy_kj_per_mol": 0.00}
{"conformer": "2", "shape": "C2-C3-C4-C5 -180°; C4-C5-O6-H14 180°", "relative_energy_kj_per_mol": 4.41}
{"conformer": "3", "shape": "C2-C3-C4-C5 -39°; C4-C5-O6-H14 -3°", "relative_energy_kj_per_mol": 11.84}
{"conformer": "4", "shape": "C2-C3-C4-C5 -39°; C4-C5-O6-H14 171°", "relative_energy_kj_per_mol": 16.25}

**C/C=C/C=C\O**

{"conformer": "1", "shape": "C2-C3-C4-C5 -180°; C4-C5-O6-H14 0°", "relative_energy_kj_per_mol": 0.00}
{"conformer": "2", "shape": "C2-C3-C4-C5 180°; C4-C5-O6-H14 180°", "relative_energy_kj_per_mol": 1.96}
{"conformer": "3", "shape": "C2-C3-C4-C5 -42°; C4-C5-O6-H14 -5°", "relative_energy_kj_per_mol": 4.00}
{"conformer": "4", "shape": "C2-C3-C4-C5 1°; C4-C5-O6-H14 180°", "relative_energy_kj_per_mol": 11.04}

**C/C=C\C=C\O**

{"conformer": "1", "shape": "C2-C3-C4-C5 -180°; C4-C5-O6-H14 1°", "relative_energy_kj_per_mol": 0.00}
{"conformer": "2", "shape": "C2-C3-C4-C5 -180°; C4-C5-O6-H14 179°", "relative_energy_kj_per_mol": 4.17}
{"conformer": "3", "shape": "C2-C3-C4-C5 -39°; C4-C5-O6-H14 -2°", "relative_energy_kj_per_mol": 12.05}
{"conformer": "4", "shape": "C2-C3-C4-C5 -40°; C4-C5-O6-H14 174°", "relative_energy_kj_per_mol": 16.84}

**CS(=O)(=O)C1CCN(C(=O)O)CC1**

{"conformer": "1", "shape": "C1-S2-C5-C6 -65°; C7-N8-C9-O10 168°; N8-C9-O11-H22 -178°", "relative_energy_kj_per_mol": 0.00}
{"conformer": "2", "shape": "C1-S2-C5-C6 -63°; C7-N8-C9-O10 1°; N8-C9-O11-H22 180°", "relative_energy_kj_per_mol": 0.36}
{"conformer": "3", "shape": "C1-S2-C5-C6 179°; C7-N8-C9-O10 177°; N8-C9-O11-H22 -179°", "relative_energy_kj_per_mol": 15.07}
{"conformer": "4", "shape": "C1-S2-C5-C6 169°; C7-N8-C9-O10 -177°; N8-C9-O11-H22 178°", "relative_energy_kj_per_mol": 16.12}
{"conformer": "5", "shape": "C1-S2-C5-C6 69°; C7-N8-C9-O10 179°; N8-C9-O11-H22 -179°", "relative_energy_kj_per_mol": 16.61}

**CO[C@]1(CCCc2nnn[nH]2)CCC[C@H]2CCC[C@H]21**

{"conformer": "1", "shape": "C1-O2-C3-C4 66°; O2-C3-C4-C5 54°; C3-C4-C5-C6 -164°; C4-C5-C6-C7 67°; C5-C6-C7-N8 -100°; O2 on C3 axial; C4 on C3 equatorial; C16 on C15 equatorial; C18 on C19 axial", "relative_energy_kj_per_mol": 0.00}
{"conformer": "2", "shape": "C1-O2-C3-C4 -75°; O2-C3-C4-C5 -68°; C3-C4-C5-C6 57°; C4-C5-C6-C7 57°; C5-C6-C7-N8 28°; O2 on C3 axial; C4 on C3 equatorial; C16 on C15 equatorial; C18 on C19 axial", "relative_energy_kj_per_mol": 2.59}
{"conformer": "3", "shape": "C1-O2-C3-C4 -65°; O2-C3-C4-C5 -47°; C3-C4-C5-C6 178°; C4-C5-C6-C7 -178°; C5-C6-C7-N8 103°; O2 on C3 axial; C4 on C3 equatorial; C16 on C15 equatorial; C18 on C19 axial", "relative_energy_kj_per_mol": 8.44}
{"conformer": "4", "shape": "C1-O2-C3-C4 -71°; O2-C3-C4-C5 -61°; C3-C4-C5-C6 67°; C4-C5-C6-C7 174°; C5-C6-C7-N8 -78°; O2 on C3 axial; C4 on C3 equatorial; C16 on C15 equatorial; C18 on C19 axial", "relative_energy_kj_per_mol": 10.78}
{"conformer": "5", "shape": "C1-O2-C3-C4 -65°; O2-C3-C4-C5 -153°; C3-C4-C5-C6 -176°; C4-C5-C6-C7 180°; C5-C6-C7-N8 -80°; O2 on C3 axial; C4 on C3 equatorial; C16 on C15 equatorial; C18 on C19 axial", "relative_energy_kj_per_mol": 18.00}

**CO[C@]1(CCCc2nnn[nH]2)CCC[C@H]2CCC[C@@H]21**

{"conformer": "1", "shape": "C1-O2-C3-C4 -69°; O2-C3-C4-C5 -64°; C3-C4-C5-C6 71°; C4-C5-C6-C7 -104°; C5-C6-C7-N8 -106°; O2 on C3 axial; C4 on C3 equatorial; C16 on C15 equatorial; C18 on C19 equatorial; hydrogen bond N11-H···O2 1.86 Å", "relative_energy_kj_per_mol": 0.00}
{"conformer": "2", "shape": "C1-O2-C3-C4 74°; O2-C3-C4-C5 50°; C3-C4-C5-C6 -82°; C4-C5-C6-C7 112°; C5-C6-C7-N8 120°; O2 on C3 axial; C4 on C3 equatorial; C16 on C15 equatorial; C18 on C19 equatorial; hydrogen bond N11-H···O2 1.88 Å", "relative_energy_kj_per_mol": 0.03}
{"conformer": "3", "shape": "C1-O2-C3-C4 67°; O2-C3-C4-C5 39°; C3-C4-C5-C6 174°; C4-C5-C6-C7 -67°; C5-C6-C7-N8 -26°; O2 on C3 axial; C4 on C3 equatorial; C16 on C15 equatorial; C18 on C19 equatorial", "relative_energy_kj_per_mol": 0.66}
{"conformer": "4", "shape": "C1-O2-C3-C4 67°; O2-C3-C4-C5 39°; C3-C4-C5-C6 177°; C4-C5-C6-C7 -62°; C5-C6-C7-N8 118°; O2 on C3 axial; C4 on C3 equatorial; C16 on C15 equatorial; C18 on C19 equatorial", "relative_energy_kj_per_mol": 0.86}
{"conformer": "5", "shape": "C1-O2-C3-C4 65°; O2-C3-C4-C5 167°; C3-C4-C5-C6 176°; C4-C5-C6-C7 -179°; C5-C6-C7-N8 36°; O2 on C3 axial; C4 on C3 equatorial; C16 on C15 equatorial; C18 on C19 equatorial", "relative_energy_kj_per_mol": 3.46}